Bonds broken and formed (calculated, gas phase, 298.15 K, bond dissociation enthalpies in kJ/mol, machine-learned potential, ±2 kJ/mol):

C#CC(=O)C(=O)CN + S -> NCC(=O)C(=O)S + C#C; broken C-C in C#CC(=O)C(=O)CN 471.1, S-H in S 380.5; formed C-S in NCC(=O)C(=O)S 311.8, C-H in C#C 557.2; ΔH 851.6 - 869.0 = -17.4 kJ/mol

CS(=O)(=O)C(C#N)CCCO + O -> CS(=O)(=O)C(C#N)CCO + CO; broken C-C in CS(=O)(=O)C(C#N)CCCO 373.0, O-H in O 496.4; formed C-O in CS(=O)(=O)C(C#N)CCO 397.4, C-H in CO 401.6; ΔH 869.4 - 799.0 = 70.4 kJ/mol

C#CCC(=O)N(C)CCO + OO -> C#CCO + CN(CCO)C(=O)O; broken C-C in C#CCC(=O)N(C)CCO 311.7, O-O in OO 209.5; formed C-O in C#CCO 337.1, C-O in CN(CCO)C(=O)O 454.7; ΔH 521.2 - 791.8 = -270.6 kJ/mol